# Calculated electron affinities of radicals (isolated molecules, 298.15 K, from a machine-learned potential, ±0.5 kcal/mol)

{"radical": "CS[CH]S(=O)(=O)NCCN", "anion": "CS[CH-]S(=O)(=O)NCCN", "electron_affinity_kcal_per_mol": 53.7}
{"radical": "CSCS(=O)(=O)[N]CCN", "anion": "CSCS(=O)(=O)[N-]CCN", "electron_affinity_kcal_per_mol": 73.7}
{"radical": "CS[CH]S(=O)(=O)NCCO", "anion": "CS[CH-]S(=O)(=O)NCCO", "electron_affinity_kcal_per_mol": 56.3}
{"radical": "CSCS(=O)(=O)[N]CCO", "anion": "CSCS(=O)(=O)[N-]CCO", "electron_affinity_kcal_per_mol": 77.3}
{"radical": "CS[CH]S(=O)(=O)NCCc1ccccc1", "anion": "CS[CH-]S(=O)(=O)NCCc1ccccc1", "electron_affinity_kcal_per_mol": 51.5}
{"radical": "CSCS(=O)(=O)[N]CCc1ccccc1", "anion": "CSCS(=O)(=O)[N-]CCc1ccccc1", "electron_affinity_kcal_per_mol": 74.1}